# Isomers, calculated (isolated molecules, 298.15 K)

## C6H13NO (±0.016 eV)

isomer,enthalpy above the lowest of these (eV)
CC(C)[C@@H]1CCNO1,2.339
CC/C=N/CCOC,1.780
CC[C@@H](C=O)N(C)C,1.510
COC1CCNCC1,1.317
CCN1CC[C@@H](O)C1,1.099
CC(C)[C@@H](N)CC=O,0.856
N[C@@H]1CCC[C@H]1CO,0.734
CC(=O)C[C@@H](C)CN,0.608
CC(=O)C(C)(C)CN,0.587
N[C@H]1CC[C@H](O)CC1,0.491
C[C@@H]1CCC[C@H](O)N1,0.477
CC[C@@H](C)NC(C)=O,0.000

## C9H12OSi (±0.009 eV)

isomer,enthalpy above the lowest of these (eV)
[SiH3]CO/C=C\c1ccccc1,0.029
[SiH3]CO/C=C/c1ccccc1,0.000

## C3H5ClFN (±0.007 eV)

isomer,enthalpy above the lowest of these (eV)
FC/N=C\CCl,0.170
FC/N=C/CCl,0.000